Reaction enthalpies from bond strengths, calculated (gas phase, 298.15 K, bond dissociation enthalpies in kJ/mol, ±2 kJ/mol)

c1nc2c(s1)CNCS2 + chloromethane, CCl → methane, C + ClC1NCSc2ncsc21: ΔH -31 kJ/mol
  broken: H-C in c1nc2c(s1)CNCS2 332, C-Cl in chloromethane, CCl 350
  formed: H-C in methane, C 438, C-Cl in ClC1NCSc2ncsc21 275

c1nc2c(s1)SCCC2 + chloromethane, CCl → methane, C + ClC1CCc2ncsc2S1: ΔH -19 kJ/mol
  broken: H-C in c1nc2c(s1)SCCC2 389, C-Cl in chloromethane, CCl 350
  formed: H-C in methane, C 438, C-Cl in ClC1CCc2ncsc2S1 320